Calculated reaction enthalpies from bond strengths (gas phase, 298.15 K, bond dissociation enthalpies in kJ/mol, ±2 kJ/mol)

CC(=O)OC1CN(Br)CCO1 + OO → CC(=O)OO + OC1CN(Br)CCO1
Broken: O-C in CC(=O)OC1CN(Br)CCO1 378.2, O-O in OO 209.5
Formed: O-O in CC(=O)OO 191.6, C-O in OC1CN(Br)CCO1 416.3
ΔH = 587.7 - 607.9 = -20.2 kJ/mol